Geometry of N#CC/C=N/OC(=O)Cc1ccncc1, C10H9N3O2 (calculated, isolated molecules, Å, at the energy minimum)

Rotational constants (GHz): 1.351, 0.231, 0.217

24
C10H9N3O2
C -0.026 -2.708 0.451
N 3.910 4.885 -0.940
H 2.406 1.601 -0.762
H 1.000 -2.733 0.793
C -0.466 -0.669 1.881
N 0.518 2.176 -0.149
C -2.567 -2.752 -0.485
C -0.484 -3.660 -0.454
H -1.114 -0.666 2.755
H 0.185 -4.430 -0.817
C -2.209 -1.761 0.419
H 1.816 3.316 -2.672
C -0.904 -1.733 0.906
C 2.948 4.320 -1.243
N -1.731 -3.697 -0.925
O -1.532 1.413 1.288
H -2.932 -1.019 0.733
C 1.603 2.331 -0.792
C -0.585 0.692 1.241
O 0.571 0.950 0.546
H 0.864 4.201 -1.474
H 0.561 -0.843 2.192
C 1.743 3.576 -1.615
H -3.575 -2.791 -0.875